Vibrations (calculated, gas phase, harmonic):

CS(=O)(=O)[C@@H]1CC[C@@H](c2cccs2)C1=O, C10H12O3S2:

Harmonic vibrations (cm^-1): 28, 33, 62, 85, 116, 166, 192, 204, 218, 258, 279, 303, 345, 373, 448, 478, 495, 508, 560, 576, 624, 642, 663, 686, 713, 764, 781, 815, 843, 862, 870, 885, 917, 925, 978, 984, 1009, 1025, 1063, 1080, 1099, 1128, 1159, 1164, 1182, 1206, 1238, 1256, 1266, 1298, 1309, 1347, 1356, 1362, 1372, 1386, 1456, 1468, 1477, 1498, 1508, 1568, 1791, 3062, 3070, 3075, 3083, 3102, 3124, 3134, 3168, 3183, 3215, 3227, 3254
Zero-point energy: 547 kJ/mol
Entropy at 298.15 K (vibrations below 60 cm^-1 counted as 60): 498.4 J/(mol K)
Rotational constants (GHz): 1.277, 0.279, 0.255

C[S@@](=O)[C@@H]1CC[C@H](Cl)C1=O, C6H9ClO2S:

Harmonic vibrations (cm^-1): 38, 63, 136, 159, 218, 232, 247, 277, 327, 356, 374, 431, 552, 585, 628, 672, 705, 814, 864, 907, 940, 964, 968, 988, 1052, 1080, 1110, 1139, 1143, 1188, 1218, 1260, 1276, 1310, 1334, 1343, 1348, 1461, 1472, 1500, 1509, 1799, 3043, 3057, 3060, 3070, 3101, 3121, 3139, 3153, 3163
Zero-point energy: 382 kJ/mol
Entropy at 298.15 K (vibrations below 60 cm^-1 counted as 60): 424.1 J/(mol K)
Rotational constants (GHz): 1.776, 0.655, 0.565

C[S@@](=O)[C@H]1CC[C@@H](Cl)C1=O, C6H9ClO2S:

Harmonic vibrations (cm^-1): 40, 44, 154, 172, 204, 212, 247, 287, 307, 376, 396, 436, 519, 592, 640, 667, 708, 816, 865, 902, 936, 952, 970, 991, 1052, 1069, 1113, 1135, 1153, 1190, 1224, 1251, 1274, 1312, 1340, 1345, 1355, 1449, 1466, 1495, 1505, 1802, 3052, 3053, 3054, 3084, 3092, 3108, 3147, 3154, 3173
Zero-point energy: 382 kJ/mol
Entropy at 298.15 K (vibrations below 60 cm^-1 counted as 60): 423.1 J/(mol K)
Rotational constants (GHz): 1.591, 0.728, 0.658

C[S@@](=O)[C@@H]1CC[C@@H](OC(F)(F)F)C1=O, C7H9F3O3S:

Harmonic vibrations (cm^-1): 23, 36, 50, 68, 116, 134, 184, 214, 228, 239, 254, 327, 334, 381, 450, 457, 486, 550, 561, 625, 656, 674, 692, 701, 746, 812, 885, 903, 933, 950, 966, 1007, 1010, 1095, 1101, 1129, 1151, 1178, 1194, 1204, 1216, 1277, 1288, 1317, 1323, 1331, 1332, 1360, 1419, 1454, 1474, 1494, 1513, 1824, 3046, 3049, 3052, 3063, 3087, 3128, 3136, 3153, 3159
Zero-point energy: 432 kJ/mol
Entropy at 298.15 K (vibrations below 60 cm^-1 counted as 60): 494.7 J/(mol K)
Rotational constants (GHz): 1.384, 0.320, 0.309

C[S@@](=O)[C@@H]1CC[C@H](OC(F)(F)F)C1=O, C7H9F3O3S:

Harmonic vibrations (cm^-1): 18, 32, 55, 73, 112, 151, 186, 227, 239, 250, 279, 331, 351, 371, 394, 461, 513, 558, 588, 618, 634, 647, 691, 705, 718, 851, 888, 895, 943, 964, 966, 990, 1049, 1074, 1106, 1129, 1156, 1169, 1190, 1197, 1229, 1270, 1275, 1319, 1324, 1332, 1335, 1348, 1412, 1461, 1472, 1501, 1512, 1804, 3043, 3044, 3060, 3068, 3102, 3123, 3142, 3153, 3163
Zero-point energy: 432 kJ/mol
Entropy at 298.15 K (vibrations below 60 cm^-1 counted as 60): 492.1 J/(mol K)
Rotational constants (GHz): 1.428, 0.305, 0.282

C[S@@](=O)[C@H]1CC[C@H](Oc2ccccc2)C1=O, C12H14O3S:

Harmonic vibrations (cm^-1): 34, 41, 54, 79, 101, 154, 185, 200, 211, 234, 273, 288, 302, 331, 376, 420, 433, 467, 515, 572, 594, 612, 632, 689, 703, 707, 745, 764, 794, 836, 840, 876, 905, 936, 955, 977, 979, 996, 1008, 1014, 1021, 1048, 1080, 1101, 1111, 1129, 1149, 1169, 1177, 1200, 1203, 1213, 1278, 1284, 1319, 1329, 1332, 1341, 1351, 1364, 1408, 1456, 1468, 1492, 1494, 1514, 1534, 1640, 1651, 1806, 3007, 3046, 3055, 3061, 3098, 3128, 3137, 3152, 3165, 3184, 3191, 3202, 3207, 3213
Zero-point energy: 630 kJ/mol
Entropy at 298.15 K (vibrations below 60 cm^-1 counted as 60): 512.0 J/(mol K)
Rotational constants (GHz): 0.955, 0.293, 0.254